Distorted molecules: computed forces (eV/Å, ±0.009) and positions (Å); atoms in the order of the SMILES, hydrogens last

CC#CCC(=O)OCC1CCC1

Energy above the relaxed shape: 6.342 eV

atom Fx Fy Fz x y z
C1 3.276 -0.598 -3.365 -3.290 -1.736 -1.435
C2 -8.970 -8.572 -21.317 -2.957 -1.277 -0.138
C3 10.970 10.393 25.243 -2.558 -0.922 0.760
C4 -3.883 2.244 -1.250 -2.022 -0.358 2.146
C5 -6.338 0.670 0.309 -0.740 0.485 2.093
O6 -1.072 3.915 0.515 -0.678 1.657 2.135
O7 4.085 -7.062 -1.579 0.234 -0.194 1.880
C8 3.937 -6.373 -5.638 1.360 0.453 1.488
C9 -2.707 -0.247 -0.087 1.446 0.866 0.015
C10 5.698 -2.311 -2.719 2.703 1.349 -0.543
C11 2.587 1.902 -0.329 2.264 0.551 -1.982
C12 8.170 -2.322 4.313 1.202 -0.135 -1.175
H13 -0.611 -1.778 1.504 -2.992 -0.915 -2.233
H14 -2.584 -0.201 -0.168 -4.268 -2.000 -1.591
H15 -0.681 2.202 0.677 -2.736 -2.744 -1.726
H16 2.036 -1.802 -1.436 -2.877 0.386 2.616
H17 0.610 -0.978 0.784 -2.019 -1.170 2.816
H18 -1.512 1.540 0.581 2.229 -0.336 1.543
H19 1.672 6.215 4.548 1.426 1.187 2.069
H20 -1.153 0.783 0.189 0.768 1.658 -0.191
H21 -1.277 -1.831 0.665 3.131 2.424 -0.668
H22 -1.984 1.959 -0.353 3.628 0.619 -0.202
H23 -0.610 1.311 -1.241 1.800 1.303 -2.540
H24 -2.260 0.517 2.336 3.118 0.100 -2.733
H25 -1.772 1.429 -0.026 1.778 -1.139 -0.913
H26 -5.626 -1.005 -2.156 0.294 -0.294 -1.444

CC#C[C@@H]1C(=O)NC(=O)[C@@H]1Cl

Energy above the relaxed shape: 6.832 eV

atom Fx Fy Fz x y z
C1 1.400 8.584 -3.424 1.230 0.015 3.276
C2 10.267 3.524 23.483 0.683 -0.341 1.941
C3 -7.613 -2.407 -17.569 0.258 -0.448 0.982
C4 -3.707 -5.199 -7.569 -0.060 -0.616 -0.299
C5 -8.324 2.816 -0.961 0.709 -0.068 -1.433
O6 9.192 0.597 -0.300 1.752 0.253 -1.670
N7 3.820 -1.244 -3.114 -0.278 0.531 -2.415
C8 7.510 -1.306 5.190 -1.555 0.169 -2.209
O9 -9.419 0.882 -7.357 -2.443 0.242 -2.862
C10 7.360 5.701 2.402 -1.594 -0.338 -0.842
Cl11 -0.310 -1.173 -0.584 -1.856 1.395 0.089
H12 -0.076 -2.474 -0.908 0.760 1.002 3.738
H13 0.110 -5.015 4.419 1.370 -0.663 3.931
H14 -2.265 -1.751 -1.374 2.339 0.574 3.350
H15 -0.592 2.457 1.831 0.119 -1.825 -0.772
H16 -2.101 0.038 3.547 0.210 0.607 -3.453
H17 -5.252 -4.031 2.288 -2.324 -0.814 -0.471

NC[C@@H]1C(=O)NC(=O)[C@@H]1CN

Energy above the relaxed shape: 0.345 eV

atom Fx Fy Fz x y z
N1 1.429 -1.870 0.356 -0.736 1.808 -0.437
C2 -2.147 0.559 0.708 0.629 1.614 0.172
C3 -1.498 -1.393 -1.172 1.248 0.306 -0.184
C4 1.185 1.238 -2.551 1.164 0.192 -1.696
O5 -1.040 -1.189 1.867 1.763 0.874 -2.539
N6 -0.095 -0.418 1.898 0.268 -0.800 -2.050
C7 -0.223 -0.085 0.338 -0.284 -1.436 -0.943
O8 0.752 0.523 -0.254 -1.234 -2.198 -0.935
C9 -2.041 1.938 -1.219 0.549 -1.011 0.291
C10 0.637 0.063 0.592 -0.293 -1.011 1.553
N11 0.375 0.619 0.260 -1.603 -0.403 1.408
H12 -0.251 1.521 -0.096 -0.942 2.762 -0.497
H13 0.124 -0.028 0.058 -1.431 1.355 0.145
H14 0.642 0.545 -0.487 1.241 2.411 -0.172
H15 -0.004 -0.048 0.167 0.592 1.712 1.258
H16 1.609 0.168 0.545 2.259 0.279 0.075
H17 -0.160 0.083 -0.888 -0.080 -0.962 -2.961
H18 1.558 -1.358 0.317 1.262 -1.761 0.364
H19 -0.118 -0.160 0.149 -0.338 -2.048 1.882
H20 -0.272 -0.202 -0.195 0.271 -0.457 2.323
H21 -0.007 0.033 0.137 -2.054 -0.338 2.306
H22 -0.454 -0.541 -0.529 -2.178 -0.980 0.838

CP(C)CC(=O)[C@@H](O)CCl

Energy above the relaxed shape: 1.051 eV

atom Fx Fy Fz x y z
C1 -0.833 -2.179 -4.878 -2.352 -1.790 -0.124
P2 2.323 1.797 0.788 -1.206 -0.651 0.447
C3 1.557 -1.266 -1.681 -0.125 -1.753 1.418
C4 -2.420 1.627 0.938 -0.103 -0.492 -1.091
C5 4.116 -1.130 -0.350 1.048 0.353 -0.812
O6 -2.337 1.648 0.047 2.178 -0.201 -0.721
C7 -3.334 -2.133 1.071 0.987 1.922 -0.742
O8 1.547 0.878 -2.501 -0.393 2.351 -0.599
C9 2.342 1.293 1.983 1.764 2.379 0.393
Cl10 -0.048 0.167 -1.152 1.223 1.811 2.060
H11 -0.959 -0.881 1.286 -3.001 -2.071 0.640
H12 0.559 -0.112 0.896 -3.010 -1.332 -0.921
H13 -0.725 1.388 1.644 -1.902 -2.698 -0.733
H14 -0.597 -0.240 0.920 -0.598 -2.125 2.289
H15 -0.719 1.130 0.681 0.217 -2.661 0.800
H16 -0.203 0.350 0.119 0.821 -1.289 1.696
H17 -0.131 0.071 -0.234 -0.766 0.032 -1.775
H18 0.796 -1.309 -0.441 0.109 -1.450 -1.452
H19 -0.001 0.472 -0.458 1.395 2.274 -1.669
H20 -0.362 -0.828 1.480 -0.776 1.989 0.172
H21 -0.555 -0.464 -0.162 1.860 3.473 0.483
H22 -0.019 -0.280 0.002 2.789 2.025 0.314

[SiH3]/C=C/S

Energy above the relaxed shape: 2.317 eV

atom Fx Fy Fz x y z
Si1 4.321 4.237 3.077 1.627 -0.342 0.128
C2 -8.883 4.935 4.145 0.051 -0.257 -0.378
C3 3.239 -2.993 -3.680 -1.122 0.473 0.353
S4 2.214 -0.049 0.527 -2.887 0.486 -0.072
H5 0.017 -1.785 -1.452 1.713 0.847 1.336
H6 0.316 -0.267 -0.262 2.522 0.212 -0.892
H7 0.630 -1.794 0.586 2.067 -1.556 0.632
H8 -1.731 -2.957 -3.748 -0.374 -0.833 -1.045
H9 0.311 1.072 1.417 -0.856 1.095 1.140
H10 -0.436 -0.400 -0.608 -2.600 -0.335 -1.061

C#CCC=C=CO

Energy above the relaxed shape: 5.486 eV

atom Fx Fy Fz x y z
C1 4.280 10.867 -0.381 0.285 -3.299 0.230
C2 -5.308 -15.261 1.009 0.724 -2.092 0.143
C3 6.754 12.950 -2.072 1.060 -0.896 -0.029
C4 5.783 -11.255 2.984 0.163 0.286 0.792
C5 -5.460 15.356 -6.503 -0.226 1.178 0.155
C6 3.807 -4.922 -0.320 -0.865 2.518 -0.081
O7 -3.879 -4.355 0.333 -1.903 2.438 -0.897
H8 -2.219 -5.236 0.112 -0.109 -4.171 0.223
H9 -1.545 -1.594 2.480 1.329 -0.416 -1.158
H10 -2.942 -0.312 -0.030 2.274 -0.732 0.287
H11 -0.486 -0.613 2.706 0.040 -0.004 1.758
H12 -0.150 -0.561 0.767 -0.292 3.437 -0.294
H13 1.363 4.937 -1.085 -2.281 1.341 -0.709

O=P(O)(O)O/C=C\c1cccs1

Energy above the relaxed shape: 5.667 eV

atom Fx Fy Fz x y z
O1 -0.020 -7.012 2.649 -1.571 3.772 0.123
P2 -2.105 7.741 -7.536 -1.596 2.203 0.829
O3 -1.441 0.715 -1.861 -3.069 1.670 0.973
O4 2.230 -5.501 1.744 -0.969 2.255 2.148
O5 -0.053 0.597 -1.311 -0.802 1.070 0.124
C6 -1.074 0.146 2.574 0.288 1.402 -0.792
C7 4.120 12.993 -5.749 1.060 0.307 -0.883
C8 -3.389 -11.145 3.350 1.128 -0.898 -0.613
C9 -3.391 -5.302 2.801 1.957 -1.858 -1.031
C10 -1.285 9.017 -0.649 1.482 -3.313 -0.563
C11 -4.623 -0.505 1.598 0.387 -3.245 0.150
S12 0.560 -0.539 0.585 -0.318 -1.642 0.157
H13 1.755 -0.950 2.210 -3.649 2.041 0.197
H14 -0.448 5.326 3.282 -1.026 2.993 2.608
H15 0.081 -2.221 -0.277 0.389 2.541 -0.924
H16 -1.488 0.567 0.720 2.020 0.504 -1.509
H17 3.664 0.762 -1.796 2.892 -1.790 -1.353
H18 4.683 -6.247 -1.106 2.067 -4.033 -0.677
H19 2.225 1.560 -1.228 -0.352 -4.043 0.642

CC(=S)S

Energy above the relaxed shape: 3.096 eV

atom Fx Fy Fz x y z
C1 -0.048 1.071 0.956 0.084 -0.967 -0.441
C2 2.006 -12.014 5.077 -0.112 0.921 0.028
S3 -1.822 7.777 -8.975 -0.317 1.667 -1.164
S4 -0.088 1.560 1.320 0.059 0.739 1.644
H5 -0.138 0.231 0.070 -0.690 -1.555 0.053
H6 0.083 0.255 0.043 1.049 -1.339 -0.096
H7 -0.061 0.474 -0.093 0.006 -1.092 -1.516
H8 0.066 0.647 1.602 -0.124 2.063 1.599